Conformers (computed, gas phase, atoms numbered as in the SMILES, hydrogens last, ±0.1 kcal/mol):

CC(=O)Oc1cccc(C(=O)NCC(C)C)c1:

| conformer | shape | ΔE (kcal/mol) |
| --- | --- | --- |
| 1 | C1-C2-O4-C5 -179°; C2-O4-C5-C6 132°; C8-C9-C10-O11 27°; C9-C10-N12-C13 177°; C10-N12-C13-C14 -99° | 0.00 |
| 2 | C1-C2-O4-C5 -180°; C2-O4-C5-C6 -133°; C8-C9-C10-O11 -29°; C9-C10-N12-C13 178°; C10-N12-C13-C14 -105° | 0.10 |
| 3 | C1-C2-O4-C5 180°; C2-O4-C5-C6 63°; C8-C9-C10-O11 155°; C9-C10-N12-C13 -177°; C10-N12-C13-C14 78° | 0.35 |
| 4 | C1-C2-O4-C5 180°; C2-O4-C5-C6 -62°; C8-C9-C10-O11 -155°; C9-C10-N12-C13 178°; C10-N12-C13-C14 84° | 0.45 |
| 5 | C1-C2-O4-C5 180°; C2-O4-C5-C6 62°; C8-C9-C10-O11 -156°; C9-C10-N12-C13 176°; C10-N12-C13-C14 -78° | 0.49 |

C=C[C@H](CC(=O)O)OC/C=C\[C@H]1CO1:

| conformer | shape | ΔE (kcal/mol) |
| --- | --- | --- |
| 1 | C1-C2-C3-C4 -112°; C2-C3-C4-C5 76°; C3-C4-C5-O6 35°; C4-C5-O7-H21 -177°; C2-C3-O8-C9 -67° | 0.00 |
| 2 | C1-C2-C3-C4 -115°; C2-C3-C4-C5 173°; C3-C4-C5-O6 -32°; C4-C5-O7-H21 178°; C2-C3-O8-C9 -75° | 0.35 |
| 3 | C1-C2-C3-C4 -118°; C2-C3-C4-C5 76°; C3-C4-C5-O6 35°; C4-C5-O7-H21 -178°; C2-C3-O8-C9 -91° | 0.74 |
| 4 | C1-C2-C3-C4 -113°; C2-C3-C4-C5 -58°; C3-C4-C5-O6 141°; C4-C5-O7-H21 5°; C2-C3-O8-C9 -63°; hydrogen bond O7-H···O8 1.77 Å | 1.83 |
| 5 | C1-C2-C3-C4 -117°; C2-C3-C4-C5 173°; C3-C4-C5-O6 -40°; C4-C5-O7-H21 178°; C2-C3-O8-C9 -69° | 1.95 |

C=C[C@H](CC(=O)O)OC/C=C\[C@@H]1CO1:

| conformer | shape | ΔE (kcal/mol) |
| --- | --- | --- |
| 1 | C1-C2-C3-C4 -121°; C2-C3-C4-C5 172°; C3-C4-C5-O6 -29°; C4-C5-O7-H21 178°; C2-C3-O8-C9 -73° | 0.00 |
| 2 | C1-C2-C3-C4 -120°; C2-C3-C4-C5 173°; C3-C4-C5-O6 -137°; C4-C5-O7-H21 -3°; C2-C3-O8-C9 -70°; hydrogen bond O7-H···O8 1.80 Å | 1.20 |
| 3 | C1-C2-C3-C4 -4°; C2-C3-C4-C5 73°; C3-C4-C5-O6 36°; C4-C5-O7-H21 -178°; C2-C3-O8-C9 -156° | 1.60 |
| 4 | C1-C2-C3-C4 111°; C2-C3-C4-C5 170°; C3-C4-C5-O6 -35°; C4-C5-O7-H21 178°; C2-C3-O8-C9 -84° | 1.62 |
| 5 | C1-C2-C3-C4 -121°; C2-C3-C4-C5 174°; C3-C4-C5-O6 -137°; C4-C5-O7-H21 -3°; C2-C3-O8-C9 -74°; hydrogen bond O7-H···O8 1.80 Å | 4.17 |

C(=C/c1nnns1)/CCC[C@H]1CNC[C@H]2CCCC[C@@H]12:

| conformer | shape | ΔE (kcal/mol) |
| --- | --- | --- |
| 1 | C1-C2-C3-N4 18°; C2-C1-C8-C9 -90°; C1-C8-C9-C10 178°; C8-C9-C10-C11 -180°; C9-C10-C11-C12 71°; C10 on C11 equatorial; C16 on C15 equatorial; C19 on C20 axial; C14 on C15 axial; C11 on C20 equatorial | 0.00 |
| 2 | C1-C2-C3-N4 151°; C2-C1-C8-C9 -114°; C1-C8-C9-C10 56°; C8-C9-C10-C11 58°; C9-C10-C11-C12 75° | 4.70 |
| 3 | C1-C2-C3-N4 -176°; C2-C1-C8-C9 -89°; C1-C8-C9-C10 173°; C8-C9-C10-C11 55°; C9-C10-C11-C12 60° | 5.73 |
| 4 | C1-C2-C3-N4 -6°; C2-C1-C8-C9 -170°; C1-C8-C9-C10 66°; C8-C9-C10-C11 177°; C9-C10-C11-C12 67° | 6.69 |